# Computed proton affinities (isolated molecules, 298.15 K, ±0.5 kcal/mol)

## [N-]=[N+]=NC(=O)c1ncccc1C1CC1

ion formed: atom, proton affinity (kcal/mol)
[N-]=[N+]=NC(=O)c1[nH+]cccc1C1CC1: N, 226.0
[N-]=[N+]=NC(=[OH+])c1ncccc1C1CC1: O, 213.2

## Nc1cncs1

Nc1c[nH+]cs1: N, 221.6
[NH3+]c1cncs1: N, 199.4

## CC(=O)NCC(=O)B(O)O

CC(=[OH+])NCC(=O)B(O)O: O, 213.2
CC(=O)NCC(=O)B(O)[OH2+]: O, 189.2
CC(=O)NCC(=[OH+])B(O)O: O, 188.6